**Conformers (computed, isolated molecules, atoms numbered as in the SMILES, hydrogens last, ±0.004 eV)**

Cc1ccc(N)cc1C(=O)O[C@H]1NCCCO[C@H]2CCN[C@H]21:

{"conformer": "1", "shape": "C4-C5-N6-H28 -28°; C7-C8-C9-O10 -164°; C8-C9-O11-C12 -174°; C9-O11-C12-N13 75°", "delta_e_ev": 0.000}
{"conformer": "2", "shape": "C4-C5-N6-H28 -158°; C7-C8-C9-O10 -165°; C8-C9-O11-C12 -178°; C9-O11-C12-N13 153°; hydrogen bond N13-H···N21 2.27 Å", "delta_e_ev": 0.029}
{"conformer": "3", "shape": "C4-C5-N6-H28 -29°; C7-C8-C9-O10 -14°; C8-C9-O11-C12 -178°; C9-O11-C12-N13 153°; hydrogen bond N13-H···N21 2.28 Å", "delta_e_ev": 0.060}
{"conformer": "4", "shape": "C4-C5-N6-H28 28°; C7-C8-C9-O10 38°; C8-C9-O11-C12 173°; C9-O11-C12-N13 82°", "delta_e_ev": 0.119}
{"conformer": "5", "shape": "C4-C5-N6-H28 30°; C7-C8-C9-O10 160°; C8-C9-O11-C12 167°; C9-O11-C12-N13 -65°; hydrogen bond N13-H···N21 2.19 Å; hydrogen bond N21-H···O10 2.09 Å", "delta_e_ev": 0.144}

Cc1ccc(N)cc1C(=O)O[C@H]1NCCCO[C@@H]2CCN[C@H]21:

{"conformer": "1", "shape": "C4-C5-N6-H28 -157°; C7-C8-C9-O10 -16°; C8-C9-O11-C12 -175°; C9-O11-C12-N13 68°", "delta_e_ev": 0.000}
{"conformer": "2", "shape": "C4-C5-N6-H28 27°; C7-C8-C9-O10 -163°; C8-C9-O11-C12 -176°; C9-O11-C12-N13 134°; hydrogen bond N21-H···O10 2.27 Å", "delta_e_ev": 0.008}
{"conformer": "3", "shape": "C4-C5-N6-H28 157°; C7-C8-C9-O10 164°; C8-C9-O11-C12 -179°; C9-O11-C12-N13 133°", "delta_e_ev": 0.009}
{"conformer": "4", "shape": "C4-C5-N6-H28 -27°; C7-C8-C9-O10 159°; C8-C9-O11-C12 169°; C9-O11-C12-N13 150°", "delta_e_ev": 0.134}
{"conformer": "5", "shape": "C4-C5-N6-H28 -28°; C7-C8-C9-O10 -17°; C8-C9-O11-C12 -179°; C9-O11-C12-N13 73°; hydrogen bond N13-H···O10 2.19 Å", "delta_e_ev": 0.170}

Cc1ccc(N)cc1C(=O)O[C@H]1NCCCO[C@@H]2CCN[C@@H]21:

{"conformer": "1", "shape": "C4-C5-N6-H28 -155°; C7-C8-C9-O10 -161°; C8-C9-O11-C12 -178°; C9-O11-C12-N13 77°", "delta_e_ev": 0.000}
{"conformer": "2", "shape": "C4-C5-N6-H28 29°; C7-C8-C9-O10 159°; C8-C9-O11-C12 173°; C9-O11-C12-N13 83°", "delta_e_ev": 0.050}
{"conformer": "3", "shape": "C4-C5-N6-H28 30°; C7-C8-C9-O10 -12°; C8-C9-O11-C12 180°; C9-O11-C12-N13 79°", "delta_e_ev": 0.063}
{"conformer": "4", "shape": "C4-C5-N6-H28 29°; C7-C8-C9-O10 -32°; C8-C9-O11-C12 173°; C9-O11-C12-N13 143°", "delta_e_ev": 0.086}
{"conformer": "5", "shape": "C4-C5-N6-H28 157°; C7-C8-C9-O10 164°; C8-C9-O11-C12 175°; C9-O11-C12-N13 123°", "delta_e_ev": 0.129}

Cc1ccc(N)cc1N[C@H](S)c1nnn[nH]1:

{"conformer": "1", "shape": "C4-C5-N6-H22 26°; C7-C8-N9-C10 -17°; C8-N9-C10-S11 -158°; N9-C10-S11-H27 -68°; N9-C10-C12-N13 -154°", "delta_e_ev": 0.000}
{"conformer": "2", "shape": "C4-C5-N6-H22 -154°; C7-C8-N9-C10 23°; C8-N9-C10-S11 -87°; N9-C10-S11-H27 -55°; N9-C10-C12-N13 -20°; hydrogen bond N9-H···N13 2.20 Å", "delta_e_ev": 0.003}
{"conformer": "3", "shape": "C4-C5-N6-H22 24°; C7-C8-N9-C10 -23°; C8-N9-C10-S11 -63°; N9-C10-S11-H27 61°; N9-C10-C12-N13 9°", "delta_e_ev": 0.026}
{"conformer": "4", "shape": "C4-C5-N6-H22 -28°; C7-C8-N9-C10 -18°; C8-N9-C10-S11 -161°; N9-C10-S11-H27 175°; N9-C10-C12-N13 -156°", "delta_e_ev": 0.044}
{"conformer": "5", "shape": "C4-C5-N6-H22 154°; C7-C8-N9-C10 19°; C8-N9-C10-S11 -88°; N9-C10-S11-H27 140°; N9-C10-C12-N13 -33°; hydrogen bond N9-H···N13 2.28 Å", "delta_e_ev": 0.088}